**Electron affinities of radicals, calculated (isolated molecules, 298.15 K, ±0.6 kcal/mol)**

| radical | anion | electron affinity (kcal/mol) |
| --- | --- | --- |
| CN(C)c1cnc([N]C(=O)NC2CCCCNC2)s1 | CN(C)c1cnc([N-]C(=O)NC2CCCCNC2)s1 | 50.0 |
| CN(C)c1cnc(NC(=O)[N]C2CCCCNC2)s1 | CN(C)c1cnc(NC(=O)[N-]C2CCCCNC2)s1 | 68.4 |
| CN(C)c1cnc([O])[nH]1 | CN(C)c1cnc([O-])[nH]1 | 38.0 |
| CN(C)C1=CN=C(O)[N]1 | CN(C)c1cnc(O)[n-]1 | 39.6 |
| CN(C)c1cnc(P(C)C)c(C=N[O])c1 | CN(C)c1cnc(P(C)C)c(C=N[O-])c1 | 47.3 |
| CN(C)c1cnc(SCC2(Sc3ccccc3)CC[N]O2)nn1 | CN(C)c1cnc(SCC2(Sc3ccccc3)CC[N-]O2)nn1 | 27.5 |